# Conformers, calculated (isolated molecules, atoms numbered as in the SMILES, hydrogens last, ±0.4 kJ/mol)

## Cl[C@H]1CCC[C@H](C2CC2)N1

conformer	shape	energy above the lowest (kJ/mol)
1	C5-C6-C7-C8 86°; Cl1 on C2 axial; C7 on C6 equatorial	0.00
2	C5-C6-C7-C8 -150°; Cl1 on C2 axial; C7 on C6 equatorial	8.83
3	C5-C6-C7-C8 157°	27.25
4	C5-C6-C7-C8 157°; Cl1 on C2 axial; C7 on C6 equatorial	29.59
5	C5-C6-C7-C8 25°; Cl1 on C2 axial; C7 on C6 equatorial	32.62

## Cl[C@H]1CCC[C@@H](C2CC2)N1

conformer	shape	energy above the lowest (kJ/mol)
1	C5-C6-C7-C8 -156°; Cl1 on C2 equatorial; C7 on C6 equatorial	0.00
2	C5-C6-C7-C8 76°; Cl1 on C2 equatorial; C7 on C6 equatorial	6.56
3	C5-C6-C7-C8 -156°; Cl1 on C2 equatorial; C7 on C6 equatorial	9.36
4	C5-C6-C7-C8 -90°	9.63
5	C5-C6-C7-C8 -25°; Cl1 on C2 equatorial; C7 on C6 equatorial	10.84

## C=C(C)C[C@H](O)[C@@H](O)c1cccs1

conformer	shape	energy above the lowest (kJ/mol)
1	C1-C2-C4-C5 -96°; C2-C4-C5-O6 -66°; C4-C5-O6-H22 -170°; C4-C5-C7-O8 175°; C5-C7-O8-H24 177°; hydrogen bond O6-H···O8 2.15 Å	0.00
2	C1-C2-C4-C5 103°; C2-C4-C5-O6 -57°; C4-C5-O6-H22 36°; C4-C5-C7-O8 66°; C5-C7-O8-H24 48°; hydrogen bond O8-H···O6 2.18 Å	0.42
3	C1-C2-C4-C5 -107°; C2-C4-C5-O6 -174°; C4-C5-O6-H22 174°; C4-C5-C7-O8 62°; C5-C7-O8-H24 41°; hydrogen bond O8-H···O6 2.24 Å	0.72
4	C1-C2-C4-C5 -104°; C2-C4-C5-O6 -71°; C4-C5-O6-H22 -165°; C4-C5-C7-O8 169°; C5-C7-O8-H24 93°; hydrogen bond O6-H···O8 2.12 Å	3.41
5	C1-C2-C4-C5 -124°; C2-C4-C5-O6 -159°; C4-C5-O6-H22 -169°; C4-C5-C7-O8 174°; C5-C7-O8-H24 174°; hydrogen bond O6-H···O8 2.15 Å	4.15

## CC#C[C@H](O)COP(=O)(O)O

conformer	shape	energy above the lowest (kJ/mol)
1	C3-C4-O5-H16 -68°; C3-C4-C6-O7 180°; C4-C6-O7-P8 -78°; C6-O7-P8-O9 -24°; O7-P8-O10-H19 104°; hydrogen bond O11-H···O5 2.03 Å	0.00
2	C3-C4-O5-H16 -69°; C3-C4-C6-O7 180°; C4-C6-O7-P8 -78°; C6-O7-P8-O9 -23°; O7-P8-O10-H19 -65°; hydrogen bond O10-H···O5 2.04 Å	2.59
3	C3-C4-O5-H16 -164°; C3-C4-C6-O7 63°; C4-C6-O7-P8 74°; C6-O7-P8-O9 26°; O7-P8-O10-H19 63°; hydrogen bond O5-H···O9 2.18 Å; hydrogen bond O10-H···O5 2.08 Å	5.44
4	C3-C4-O5-H16 38°; C3-C4-C6-O7 -175°; C4-C6-O7-P8 -99°; C6-O7-P8-O9 -38°; O7-P8-O10-H19 107°; hydrogen bond O11-H···O5 1.86 Å	7.35
5	C3-C4-O5-H16 59°; C3-C4-C6-O7 -173°; C4-C6-O7-P8 -110°; C6-O7-P8-O9 177°; O7-P8-O10-H19 23°; hydrogen bond O10-H···O5 1.79 Å	11.41

## CSc1cc2ccc(C(N)=O)cc2o1

conformer	shape	energy above the lowest (kJ/mol)
1	C1-S2-C3-C4 -132°; C7-C8-C9-N10 -18°; C8-C9-N10-H21 -22°	0.00
2	C1-S2-C3-C4 -133°; C7-C8-C9-N10 16°; C8-C9-N10-H21 172°	0.29
3	C1-S2-C3-C4 0°; C7-C8-C9-N10 162°; C8-C9-N10-H21 -171°	1.01
4	C1-S2-C3-C4 176°; C7-C8-C9-N10 162°; C8-C9-N10-H21 -25°	5.22

## CP(C)[C@H]1NC(=O)[C@H]1CN

conformer	shape	energy above the lowest (kJ/mol)
1	C1-P2-C4-N5 164°; C6-C8-C9-N10 173°; C8-C9-N10-H22 -172°	0.00
2	C1-P2-C4-N5 73°; C6-C8-C9-N10 -72°; C8-C9-N10-H22 176°	1.29
3	C1-P2-C4-N5 172°; C6-C8-C9-N10 36°; C8-C9-N10-H22 59°	1.67
4	C1-P2-C4-N5 73°; C6-C8-C9-N10 -68°; C8-C9-N10-H22 -63°	2.16
5	C1-P2-C4-N5 73°; C6-C8-C9-N10 177°; C8-C9-N10-H22 58°	5.26